Conformers of CC(=O)O[C@@H]1C[N@@]1CO, computed (isolated molecules, atoms numbered as in the SMILES, hydrogens last, ±0.1 kcal/mol):

conformer: shape, relative energy (kcal/mol)
- 1: C1-C2-O4-C5 -177°; C2-O4-C5-C6 148°; C6-N7-C8-O9 156°; N7-C8-O9-H18 -41°; hydrogen bond O9-H···O3 2.09 Å, 0.00
- 2: C1-C2-O4-C5 -176°; C2-O4-C5-C6 151°; C6-N7-C8-O9 36°; N7-C8-O9-H18 90°, 0.66
- 3: C1-C2-O4-C5 -176°; C2-O4-C5-C6 152°; C6-N7-C8-O9 -89°; N7-C8-O9-H18 -56°, 1.12
- 4: C1-C2-O4-C5 180°; C2-O4-C5-C6 -94°; C6-N7-C8-O9 154°; N7-C8-O9-H18 52°, 2.65
- 5: C1-C2-O4-C5 -180°; C2-O4-C5-C6 -92°; C6-N7-C8-O9 -87°; N7-C8-O9-H18 -53°, 2.83

18
CC(=O)O[C@@H]1C[N@@]1CO conformer 1, 0.00 kcal/mol
C -0.8248 -0.7629 2.8864
C -0.7169 -0.6401 1.4005
O -1.6415 -0.5853 0.6291
O 0.5757 -0.6018 1.0054
C 0.7228 -0.4172 -0.3778
C 1.8870 0.3210 -0.8801
N 0.5480 0.9260 -0.8487
C -0.1626 1.0069 -2.1165
O -1.5367 1.0707 -1.8930
H -0.3299 -1.6746 3.2146
H -0.3166 0.0772 3.3545
H -1.8697 -0.7784 3.1729
H 0.3042 -1.2242 -0.9659
H 2.2881 0.0106 -1.8374
H 2.5887 0.7498 -0.1815
H 0.1349 1.9225 -2.6236
H 0.0976 0.1480 -2.7567
H -1.7484 0.4517 -1.1824

18
CC(=O)O[C@@H]1C[N@@]1CO conformer 2, 0.66 kcal/mol
C 1.6352 -2.5901 -0.9773
C 0.9615 -1.2554 -0.9083
O 0.3845 -0.7069 -1.8105
O 1.0733 -0.7196 0.3297
C 0.3810 0.4963 0.4697
C -0.1311 0.8694 1.7971
N -1.0156 0.3854 0.7315
C -1.9116 1.3168 0.0808
O -1.4024 2.6249 -0.1070
H 2.6516 -2.5148 -0.5987
H 1.6342 -2.9442 -2.0015
H 1.0958 -3.2902 -0.3419
H 0.7373 1.2691 -0.1956
H -0.1428 1.9266 2.0258
H -0.0086 0.1849 2.6228
H -2.7895 1.4169 0.7135
H -2.1920 0.8726 -0.8732
H -0.9609 2.6582 -0.9569

18
CC(=O)O[C@@H]1C[N@@]1CO conformer 3, 1.12 kcal/mol
C -1.9107 -2.6106 0.2863
C -1.3999 -1.2777 -0.1634
O -2.0556 -0.2832 -0.3201
O -0.0590 -1.3188 -0.3684
C 0.4964 -0.0743 -0.7017
C 1.8979 0.1740 -0.3388
N 0.7877 0.7977 0.3971
C 0.5537 2.2047 0.1299
O 1.3192 3.0017 0.9893
H -1.5046 -3.4015 -0.3386
H -2.9939 -2.6129 0.2552
H -1.5731 -2.7857 1.3064
H 0.0804 0.3560 -1.6028
H 2.4834 0.8058 -0.9950
H 2.4377 -0.5809 0.2118
H -0.5181 2.3759 0.2482
H 0.8551 2.4904 -0.8830
H 1.1035 2.7395 1.8875

18
CC(=O)O[C@@H]1C[N@@]1CO conformer 4, 2.65 kcal/mol
C -2.7846 -0.9862 1.4872
C -1.3550 -0.5402 1.4816
O -0.6629 -0.3699 2.4500
O -0.9202 -0.3454 0.2156
C 0.4157 0.0788 0.1193
C 0.7257 1.5157 0.0316
N 0.7332 0.6416 -1.1545
C 2.0511 0.2976 -1.6553
O 2.0081 -0.9221 -2.3385
H -2.8861 -1.8987 0.9041
H -3.4042 -0.2248 1.0183
H -3.1054 -1.1540 2.5085
H 1.1192 -0.5966 0.5869
H -0.0804 2.2328 0.0604
H 1.6788 1.8447 0.4265
H 2.3772 1.1186 -2.2980
H 2.7815 0.1653 -0.8504
H 1.3082 -0.8574 -2.9930